**Computed enthalpies of isomers (gas phase, 298.15 K)**

C4H9BO4 (±0.8 kJ/mol)

| isomer | ΔH relative to the lowest isomer listed (kJ/mol) |
| --- | --- |
| OC/C=C\OCB(O)O | 1.8 |
| OC/C=C/OCB(O)O | 0.0 |

C14H29NO4P2S (±1.3 kJ/mol)

| isomer | ΔH relative to the lowest isomer listed (kJ/mol) |
| --- | --- |
| COC(=O)[C@H](OCCO)[C@@]1(P(C)C)SCCC[C@@]1(N)P(C)C | 23.2 |
| COC(=O)[C@H](OCCO)[C@]1(P(C)C)SCCC[C@@]1(N)P(C)C | 12.7 |
| COC(=O)[C@H](OCCO)[C@@]1(P(C)C)SCCC[C@]1(N)P(C)C | 10.0 |
| COC(=O)[C@H](OCCO)[C@]1(P(C)C)SCCC[C@]1(N)P(C)C | 0.0 |

C16H14FN (±3 kJ/mol)

| isomer | ΔH relative to the lowest isomer listed (kJ/mol) |
| --- | --- |
| Fc1ccc([C@H]2C[C@H]2/C=C/c2ccncc2)cc1 | 131.2 |
| Fc1ccc(/C=C/[C@H]2C[C@@H]2c2ccncc2)cc1 | 128.1 |
| Fc1ccc(C2=CCC[C@H]2c2ccncc2)cc1 | 35.5 |
| Cc1ccc(C[C@H](C#N)c2ccc(F)cc2)cc1 | 0.0 |

C9H16FN3 (±2 kJ/mol)

| isomer | ΔH relative to the lowest isomer listed (kJ/mol) |
| --- | --- |
| C[C@]1(C#CF)CCN[C@H](CN)[C@H]1N | 279.7 |
| CCc1n[nH]c([C@H](F)C(C)(C)C)n1 | 0.0 |

C7H11NO3 (±2 kJ/mol)

| isomer | ΔH relative to the lowest isomer listed (kJ/mol) |
| --- | --- |
| COCC(=O)O/N=C\C1CC1 | 357.7 |
| C=C(C)[C@H](COC(C)=O)N=O | 307.4 |
| C#CCN[C@H](COC)C(=O)O | 268.8 |
| O=C1N[C@H](CCO)[C@H]1[C@@H]1CO1 | 224.6 |
| CCc1oc(OC)nc1CO | 133.6 |
| CC(=O)NC/C=C/OC(C)=O | 53.3 |
| CC(=O)O[C@H]1CC[C@H](N)C1=O | 45.5 |
| CC(=O)N1C[C@H](CO)CC1=O | 0.0 |

C5H5BrN2 (±1.5 kJ/mol)

| isomer | ΔH relative to the lowest isomer listed (kJ/mol) |
| --- | --- |
| N#CC/C=C/C=N/Br | 205.7 |
| C=Cc1cc(Br)[nH]n1 | 136.2 |
| C=Cc1nc(Br)c[nH]1 | 82.3 |
| Nc1cccc(Br)n1 | 0.0 |